Reaction energies, computed (isolated molecules, 298.15 K, ±3 kJ/mol)

reaction: type | heat of reaction (kJ/mol) | Gibbs energy of reaction (kJ/mol) | log10 K
C=Cc1nccs1 + Br = CC(Br)c1nccs1: addition of hydrogen bromide to the C=C bond | -63 | -18 | 3.1
CC(=O)Nc1csc(-c2ccccc2)n1 + ClCl = CC(=O)Nc1csc(-c2ccc(Cl)cc2)n1 + Cl: chlorination of the aromatic ring | -123 | -120 | 21.1
CC(=O)Nc1csc(Br)n1 + O[N+](=O)[O-] = CC(=O)Nc1nc(Br)sc1[N+](=O)[O-] + O: nitration of the aromatic ring with nitric acid | -93 | -84 | 14.7
CC(=O)Nc1csc(C(C)(C)C)n1 + ClCl = CC(=O)Nc1nc(C(C)(C)C)sc1Cl + Cl: chlorination of the aromatic ring | -86 | -83 | 14.5
CC(=O)Nc1csc(C(F)(F)F)n1 + O[N+](=O)[O-] = CC(=O)Nc1nc(C(F)(F)F)sc1[N+](=O)[O-] + O: nitration of the aromatic ring with nitric acid | -89 | -79 | 13.9
CC(=O)Nc1csc(C=O)n1 + C#N = CC(=O)Nc1csc(C(O)C#N)n1: addition of hydrogen cyanide to the carbonyl group | -38 | 8 | -1.4
CC(=O)Nc1csc(Cc2ccccc2)n1 + O = CC(=O)O + Nc1csc(Cc2ccccc2)n1: hydrolysis of the C(=O)-N bond | 17 | 9 | -1.7
CC(=O)Nc1csc(NC(C)=O)n1 + ClCl = CC(=O)Nc1csc(NC(=O)CCl)n1 + Cl: chlorination of a saturated carbon | -109 | -104 | 18.2